## Computed reaction energies (isolated molecules, 298.15 K, ±0.6 kcal/mol)

| reaction | type | reaction enthalpy (kcal/mol) | Gibbs energy of reaction (kcal/mol) | log10 K |
| --- | --- | --- | --- | --- |
| FC(F)c1ncco1 + ClCl (chlorine) -> FC(F)(Cl)c1ncco1 + Cl (hydrogen chloride) | chlorination of a saturated carbon | -26.3 | -25.4 | 18.6 |
| FC(F)c1ncco1 + C (methane) -> Cc1ncco1 + FCF | exchange of groups with methane | -0.6 | -2.4 | 1.8 |
| FC(F)c1ncco1 + ClCl (chlorine) -> FC(F)c1nc(Cl)co1 + Cl (hydrogen chloride) | chlorination of the aromatic ring | -25.5 | -24.9 | 18.3 |
| FC(F)c1ncco1 + O[N+](=O)[O-] (nitric acid) -> O=[N+]([O-])c1coc(C(F)F)n1 + O (water) | nitration of the aromatic ring with nitric acid | -22.8 | -21.5 | 15.8 |
| FC(F)c1ncncn1 + ClCl (chlorine) -> FC(F)(Cl)c1ncncn1 + Cl (hydrogen chloride) | chlorination of a saturated carbon | -27.8 | -26.8 | 19.7 |
| FC(F)c1ncncn1 + O[N+](=O)[O-] (nitric acid) -> O=[N+]([O-])c1ncnc(C(F)F)n1 + O (water) | nitration of the aromatic ring with nitric acid | -20.9 | -19.6 | 14.3 |
| FC(F)c1ncncn1 + ClCl (chlorine) -> FC(F)c1ncnc(Cl)n1 + Cl (hydrogen chloride) | chlorination of the aromatic ring | -29.3 | -28.6 | 21.0 |
| FC(F)c1ncncn1 + C (methane) -> Cc1ncncn1 + FCF | exchange of groups with methane | -0.9 | -3.1 | 2.3 |
| FC(F)c1ncno1 + ClCl (chlorine) -> FC(F)c1nc(Cl)no1 + Cl (hydrogen chloride) | chlorination of the aromatic ring | -24.6 | -24.0 | 17.6 |
| FC(F)c1ncno1 + O[N+](=O)[O-] (nitric acid) -> O=[N+]([O-])c1noc(C(F)F)n1 + O (water) | nitration of the aromatic ring with nitric acid | -15.7 | -14.4 | 10.6 |
| FC(F)c1ncno1 + C (methane) -> Cc1ncno1 + FCF | exchange of groups with methane | -3.7 | -5.7 | 4.2 |
| FC(F)c1ncno1 + ClCl (chlorine) -> FC(F)(Cl)c1ncno1 + Cl (hydrogen chloride) | chlorination of a saturated carbon | -26.1 | -25.2 | 18.5 |
| FC(F)c1ncsn1 + ClCl (chlorine) -> FC(F)c1nsc(Cl)n1 + Cl (hydrogen chloride) | chlorination of the aromatic ring | -26.0 | -25.5 | 18.7 |
| FC(F)c1ncsn1 + O[N+](=O)[O-] (nitric acid) -> O=[N+]([O-])c1nc(C(F)F)ns1 + O (water) | nitration of the aromatic ring with nitric acid | -19.2 | -18.0 | 13.2 |
| FC(F)c1ncsn1 + ClCl (chlorine) -> FC(F)(Cl)c1ncsn1 + Cl (hydrogen chloride) | chlorination of a saturated carbon | -27.4 | -26.4 | 19.4 |
| FC(F)c1nnco1 + C (methane) -> Cc1nnco1 + FCF | exchange of groups with methane | -2.4 | -4.1 | 3.0 |
| FC(F)c1nnco1 + O[N+](=O)[O-] (nitric acid) -> O=[N+]([O-])c1nnc(C(F)F)o1 + O (water) | nitration of the aromatic ring with nitric acid | -13.6 | -12.4 | 9.1 |
| FC(F)c1nnco1 + ClCl (chlorine) -> FC(F)(Cl)c1nnco1 + Cl (hydrogen chloride) | chlorination of a saturated carbon | -25.5 | -24.6 | 18.0 |
| FC(F)c1nnco1 + ClCl (chlorine) -> FC(F)c1nnc(Cl)o1 + Cl (hydrogen chloride) | chlorination of the aromatic ring | -23.8 | -23.3 | 17.1 |
| FC(F)c1nnn[nH]1 + ClCl (chlorine) -> FC(F)(Cl)c1nnn[nH]1 + Cl (hydrogen chloride) | chlorination of a saturated carbon | -25.5 | -24.6 | 18.0 |
| FC(F)c1nnn[nH]1 + C (methane) -> Cc1nnn[nH]1 + FCF | exchange of groups with methane | -0.5 | -2.5 | 1.8 |
| FC(F)c1nnns1 + C (methane) -> Cc1nnns1 + FCF | exchange of groups with methane | -0.8 | -3.0 | 2.2 |
| FC(F)c1nnns1 + ClCl (chlorine) -> FC(F)(Cl)c1nnns1 + Cl (hydrogen chloride) | chlorination of a saturated carbon | -25.7 | -24.7 | 18.1 |
| FC(F)c1nnon1 + ClCl (chlorine) -> FC(F)(Cl)c1nnon1 + Cl (hydrogen chloride) | chlorination of a saturated carbon | -26.1 | -25.2 | 18.5 |
| FC(F)c1nnon1 + C (methane) -> Cc1nnon1 + FCF | exchange of groups with methane | -3.5 | -5.2 | 3.8 |
| FC(F)c1ocnc1SCc1nnn[nH]1 + ClCl (chlorine) -> FC(F)(Cl)c1ocnc1SCc1nnn[nH]1 + Cl (hydrogen chloride) | chlorination of a saturated carbon | -26.2 | -25.1 | 18.4 |
| FC(F)c1ocnc1SCc1nnn[nH]1 + C (methane) -> Cc1ocnc1SCc1nnn[nH]1 + FCF | exchange of groups with methane | -1.4 | -3.3 | 2.4 |
| FC(F)c1ocnc1SCc1nnn[nH]1 + C (methane) -> CSc1ncoc1C(F)F + Cc1nnn[nH]1 | exchange of groups with methane | 4.7 | 0.6 | -0.5 |
| FC(F)c1ocnc1SCc1nnn[nH]1 + ClCl (chlorine) -> FC(F)c1ocnc1SC(Cl)c1nnn[nH]1 + Cl (hydrogen chloride) | chlorination of a saturated carbon | -24.3 | -23.4 | 17.2 |
| FC(F)n1cnnc1 + ClCl (chlorine) -> FC(F)n1cnnc1Cl + Cl (hydrogen chloride) | chlorination of the aromatic ring | -26.5 | -26.0 | 19.0 |
| FC(F)n1cnnc1 + O[N+](=O)[O-] (nitric acid) -> O=[N+]([O-])c1nncn1C(F)F + O (water) | nitration of the aromatic ring with nitric acid | -20.2 | -18.5 | 13.5 |
| FC(F)n1cnnc1 + ClCl (chlorine) -> FC(F)(Cl)n1cnnc1 + Cl (hydrogen chloride) | chlorination of a saturated carbon | -26.4 | -25.6 | 18.8 |
| FC(F)n1cnnn1 + ClCl (chlorine) -> FC(F)n1nnnc1Cl + Cl (hydrogen chloride) | chlorination of the aromatic ring | -22.9 | -22.2 | 16.3 |
| FC(F)n1cnnn1 + O[N+](=O)[O-] (nitric acid) -> O=[N+]([O-])c1nnnn1C(F)F + O (water) | nitration of the aromatic ring with nitric acid | -12.3 | -10.5 | 7.7 |
| FC(F)n1cnnn1 + ClCl (chlorine) -> FC(F)(Cl)n1cnnn1 + Cl (hydrogen chloride) | chlorination of a saturated carbon | -23.0 | -22.0 | 16.2 |
| FC(F)n1nccn1 + ClCl (chlorine) -> FC(F)(Cl)n1nccn1 + Cl (hydrogen chloride) | chlorination of a saturated carbon | -23.4 | -22.5 | 16.5 |
| FC(F)n1nccn1 + O[N+](=O)[O-] (nitric acid) -> O=[N+]([O-])c1cnn(C(F)F)n1 + O (water) | nitration of the aromatic ring with nitric acid | -21.5 | -20.2 | 14.8 |
| FC(F)n1nccn1 + ClCl (chlorine) -> FC(F)n1ncc(Cl)n1 + Cl (hydrogen chloride) | chlorination of the aromatic ring | -25.4 | -24.9 | 18.3 |